Geometry and vibrations (calculated, isolated molecules, Å, at the energy minimum):

C=C(C)[C@H](N)C(=O)NCC(=O)OC, C8H14N2O3:

Frequencies (harmonic, cm-1): 19, 43, 62, 71, 80, 122, 146, 162, 168, 177, 233, 259, 275, 290, 333, 371, 400, 480, 521, 542, 585, 592, 616, 691, 733, 811, 833, 899, 905, 925, 974, 1005, 1025, 1030, 1044, 1073, 1123, 1175, 1186, 1211, 1219, 1242, 1247, 1272, 1319, 1338, 1370, 1412, 1416, 1456, 1482, 1484, 1498, 1498, 1503, 1508, 1558, 1630, 1701, 1740, 1799, 2976, 3036, 3054, 3070, 3088, 3107, 3139, 3140, 3154, 3188, 3228, 3502, 3600, 3606
Zero-point energy: 141.2 kcal/mol
Entropy at 298.15 K (vibrations below 60 cm^-1 counted as 60): 516.3 J/(mol K)
Rotational constants (GHz): 1.487, 0.383, 0.329

27
C8H14N2O3
C 0.710 1.696 0.408
C -1.995 -2.021 0.656
H 0.466 -2.839 -1.665
H 0.086 2.101 1.207
C 0.259 4.469 -1.947
C -0.513 -2.651 -1.244
H -2.130 -2.670 1.519
O 0.560 3.716 -0.763
H -1.369 -2.788 -1.891
N 0.501 0.286 0.236
H 1.743 1.916 0.681
H 0.134 -0.036 -0.645
H -2.062 -0.993 1.019
C 0.551 -2.057 0.906
N 0.442 -2.783 2.159
H 0.891 4.145 -2.768
H 1.440 -2.336 0.324
C -0.659 -2.273 0.028
H 0.459 5.502 -1.690
H 0.964 -2.283 2.869
H 0.822 -3.713 2.067
H -0.784 4.333 -2.221
C 0.375 2.401 -0.879
O -0.013 1.853 -1.879
H -2.798 -2.190 -0.058
O 1.165 -0.207 2.331
C 0.755 -0.575 1.241

C=C(C)[C@H](N)C(=O)NCCC#N, C8H13N3O:

Frequencies (harmonic, cm-1): 29, 34, 64, 71, 136, 144, 190, 193, 243, 299, 305, 327, 370, 376, 403, 451, 480, 566, 585, 611, 652, 714, 785, 822, 856, 875, 907, 926, 956, 974, 1015, 1023, 1077, 1092, 1130, 1133, 1191, 1242, 1268, 1286, 1304, 1340, 1368, 1390, 1405, 1418, 1448, 1480, 1485, 1486, 1504, 1559, 1653, 1702, 1735, 2297, 3017, 3035, 3073, 3077, 3102, 3124, 3135, 3138, 3153, 3243, 3504, 3592, 3602
Zero-point energy: 131.8 kcal/mol
Entropy at 298.15 K (vibrations below 60 cm^-1 counted as 60): 477.9 J/(mol K)
Rotational constants (GHz): 1.808, 0.512, 0.458

25
C8H13N3O
H 1.785 1.162 -0.333
C 1.382 0.524 1.651
H 2.559 -1.154 1.039
O 0.974 -1.178 -0.910
C -1.776 -1.458 -0.947
H -2.797 -1.449 -0.573
C 0.902 0.926 0.271
H 0.265 2.743 0.930
N -0.074 2.007 0.326
H -0.738 -1.429 -2.829
C 0.707 0.856 2.753
C -1.766 -1.365 -2.477
C 2.647 -0.277 1.680
C 0.287 -0.309 -0.394
H -0.214 1.419 2.709
H -1.533 0.433 0.047
H 3.481 0.314 1.297
H -0.206 2.407 -0.595
N -1.059 -0.369 -0.334
H 1.067 0.555 3.726
H -2.330 -2.189 -2.911
H 2.882 -0.594 2.693
C -2.344 -0.099 -2.925
N -2.795 0.921 -3.229
H -1.305 -2.398 -0.663

C=C(C)[C@H](N)C(=O)NCCC(=O)O, C8H14N2O3:

Frequencies (harmonic, cm-1): 20, 38, 49, 59, 70, 122, 155, 194, 202, 256, 292, 308, 325, 370, 393, 449, 473, 507, 543, 568, 623, 627, 651, 670, 717, 778, 817, 852, 877, 911, 926, 961, 974, 1007, 1023, 1077, 1087, 1130, 1134, 1174, 1193, 1231, 1267, 1287, 1306, 1335, 1347, 1391, 1412, 1417, 1428, 1447, 1464, 1477, 1485, 1504, 1560, 1651, 1702, 1731, 1810, 3015, 3033, 3060, 3082, 3101, 3109, 3134, 3139, 3153, 3243, 3505, 3592, 3610, 3770
Zero-point energy: 142.1 kcal/mol
Entropy at 298.15 K (vibrations below 60 cm^-1 counted as 60): 502.8 J/(mol K)
Rotational constants (GHz): 1.667, 0.384, 0.354

27
C8H14N2O3
H 3.758 2.061 -0.855
H 0.375 -2.415 -0.928
C 2.696 2.013 -1.087
C -0.359 -2.172 -0.162
H 1.840 1.446 2.240
C 0.207 0.139 -0.661
C 1.892 1.743 0.147
H 0.097 2.226 -0.875
H -0.363 -0.492 1.171
C 2.434 1.665 1.364
H -0.190 -2.806 0.705
O -2.615 -1.942 1.485
H 2.523 1.236 -1.831
H -0.062 2.545 1.628
O -4.054 -2.276 -0.197
H -1.339 1.792 0.950
C 0.408 1.542 -0.079
H 2.394 2.959 -1.539
N -0.152 -0.799 0.235
H -1.863 -3.423 -1.092
O 0.399 -0.093 -1.847
H -4.665 -2.136 0.537
N -0.353 1.699 1.156
C -1.753 -2.403 -0.720
H -1.939 -1.740 -1.564
C -2.813 -2.177 0.320
H 3.497 1.807 1.498

C=C(C)[C@H](N)C(=O)NCO, C6H12N2O2:

Frequencies (harmonic, cm-1): 53, 69, 90, 106, 146, 163, 235, 259, 294, 343, 372, 407, 479, 497, 523, 568, 591, 601, 736, 806, 829, 890, 909, 926, 986, 1038, 1046, 1073, 1085, 1093, 1144, 1208, 1247, 1302, 1322, 1344, 1377, 1411, 1414, 1446, 1456, 1482, 1502, 1508, 1552, 1633, 1699, 1735, 2966, 3040, 3069, 3111, 3138, 3139, 3149, 3228, 3504, 3604, 3630, 3800
Zero-point energy: 117.8 kcal/mol
Entropy at 298.15 K (vibrations below 60 cm^-1 counted as 60): 439.5 J/(mol K)
Rotational constants (GHz): 2.100, 0.853, 0.718

22
C6H12N2O2
H -2.300 1.243 -0.876
O 0.435 1.435 3.284
H 0.895 -3.018 -1.176
C 0.146 -2.398 -0.704
H 2.207 0.891 2.502
C 1.265 1.311 2.162
H -0.343 1.917 2.986
H 1.524 -1.139 -2.542
H -1.623 -0.920 0.320
C -0.030 -1.124 -1.066
N 0.719 0.434 1.152
H 1.272 0.429 -1.758
H 1.042 -0.514 1.062
H -2.683 -0.178 -1.608
C -0.432 0.784 0.539
N -1.920 0.417 -1.322
H 0.118 -0.132 -2.946
O -0.970 1.864 0.740
C -1.065 -0.272 -0.371
H -0.469 -2.853 0.062
H 1.440 2.284 1.703
C 0.773 -0.461 -2.143

C=C(C)[C@H](N)C(=O)NCS, C6H12N2OS:

Frequencies (harmonic, cm-1): 41, 63, 67, 98, 166, 196, 220, 242, 276, 302, 337, 364, 426, 449, 484, 572, 627, 671, 692, 713, 756, 811, 834, 896, 928, 935, 984, 1034, 1067, 1075, 1106, 1109, 1176, 1267, 1304, 1315, 1333, 1343, 1356, 1419, 1458, 1464, 1489, 1505, 1542, 1656, 1707, 1743, 2702, 3033, 3043, 3098, 3101, 3132, 3145, 3166, 3235, 3500, 3586, 3597
Zero-point energy: 114.3 kcal/mol
Entropy at 298.15 K (vibrations below 60 cm^-1 counted as 60): 450.9 J/(mol K)
Rotational constants (GHz): 1.795, 0.688, 0.631

22
C6H12N2OS
N -1.024 1.608 -0.800
C -1.227 -1.620 -2.025
H 1.529 -0.707 -0.701
N 0.326 0.974 1.397
H -0.771 -2.281 -2.749
C 0.965 -0.512 -1.616
H -2.282 -1.745 -1.827
H -1.266 1.685 -1.780
C -0.505 -0.699 -1.385
O -0.730 -1.012 1.646
H -2.204 -0.108 -0.259
H 1.188 0.512 -1.915
C -1.166 0.210 -0.375
S 2.511 -0.403 2.339
C 1.138 0.774 2.563
C -0.514 -0.007 0.989
H 1.717 -1.476 2.246
H 1.594 1.716 2.850
H 1.320 -1.188 -2.390
H 0.512 0.413 3.372
H -1.674 2.193 -0.290
H 0.562 1.673 0.710

C=C(C)[C@H](N)C(=O)NCSC, C7H14N2OS:

Frequencies (harmonic, cm-1): 35, 46, 61, 80, 89, 161, 174, 191, 207, 266, 297, 309, 325, 372, 416, 450, 492, 569, 639, 653, 707, 721, 757, 774, 844, 858, 922, 939, 961, 975, 976, 1022, 1046, 1077, 1110, 1129, 1184, 1261, 1275, 1295, 1328, 1341, 1364, 1391, 1418, 1448, 1462, 1474, 1484, 1485, 1503, 1554, 1651, 1702, 1738, 3017, 3035, 3050, 3076, 3102, 3135, 3139, 3143, 3152, 3153, 3243, 3503, 3589, 3590
Zero-point energy: 132.9 kcal/mol
Entropy at 298.15 K (vibrations below 60 cm^-1 counted as 60): 483.7 J/(mol K)
Rotational constants (GHz): 1.955, 0.471, 0.446

25
C7H14N2OS
H -2.840 1.572 -2.300
S 3.142 0.855 1.938
N 0.888 0.823 0.399
C 2.301 1.073 0.351
H -1.399 -1.450 0.175
H -2.633 0.525 1.166
H 3.363 -1.202 3.074
H -1.390 -0.035 2.058
O 0.958 -1.174 -0.690
N -1.627 0.427 1.189
H 2.729 0.398 -0.386
C -1.754 -0.912 -2.368
H -2.295 -1.825 -2.114
H -2.419 1.979 -0.546
H -0.720 -1.200 -2.559
H 2.494 2.103 0.055
H 1.860 -1.176 2.136
C -2.395 1.272 -1.362
C -1.188 -0.382 0.057
H 0.272 1.430 0.918
H 3.409 -1.459 1.315
C 0.335 -0.299 -0.110
H -2.185 -0.493 -3.274
C 2.917 -0.922 2.122
C -1.825 0.072 -1.241